Computed bonds broken and formed (gas phase, 298.15 K, bond dissociation enthalpies in kJ/mol, machine-learned potential, ±2 kJ/mol)

Sc1nc(Cl)cs1 + CCl (chloromethane) → CS (methanethiol) + Clc1csc(Cl)n1: ΔH 14 kJ/mol
  broken: S-C in Sc1nc(Cl)cs1 366, C-Cl in CCl (chloromethane) 350
  formed: S-C in CS (methanethiol) 311, C-Cl in Clc1csc(Cl)n1 391